# Effects of one substituent, computed (gas phase, 298.15 K, ±0.6 kcal/mol)

## Addition of bromine to the C=C bond with BrBr

substituent        molecule              product                    reaction enthalpy (kcal/mol)
acetoxy            C=CC(OC(C)=N)OC(C)=O  CC(=N)OC(OC(C)=O)C(Br)CBr  -28.1
silyl              C=CC([SiH3])OC(C)=N   CC(=N)OC([SiH3])C(Br)CBr   -28.1
methylthio         C=CC(OC(C)=N)SC       CSC(OC(C)=N)C(Br)CBr       -27.1
dimethylphosphino  C=CC(OC(C)=N)P(C)C    CC(=N)OC(C(Br)CBr)P(C)C    -26.9
methoxy            C=CC(OC)OC(C)=N       COC(OC(C)=N)C(Br)CBr       -29.9

## Bond dissociation enthalpy

substituent      molecule                        product                                 bond dissociation enthalpy (kcal/mol)
carbamoyl        CC(=O)Oc1cccc(C(=O)CC(N)=O)c1   CC(=O)Oc1cc[c]c(C(=O)CC(N)=O)c1 + [H]   112.7
formyl           CC(=O)Oc1cccc(C(=O)CC=O)c1      CC(=O)Oc1cc[c]c(C(=O)CC=O)c1 + [H]      113.2
cyano            CC(=O)Oc1cccc(C(=O)CC#N)c1      CC(=O)Oc1cc[c]c(C(=O)CC#N)c1 + [H]      113.1
dimethylamino    CC(=O)Oc1cccc(C(=O)CN(C)C)c1    CC(=O)Oc1cc[c]c(C(=O)CN(C)C)c1 + [H]    112.3
methoxycarbonyl  COC(=O)CC(=O)c1cccc(OC(C)=O)c1  COC(=O)CC(=O)c1[c]ccc(OC(C)=O)c1 + [H]  112.8

substituent  molecule                   product                            bond dissociation enthalpy (kcal/mol)
bromo        Fc1ccc2cc(Br)oc2c1         Fc1ccc2[c]c(Br)oc2c1 + [H]         121.4
ethyl        CCc1cc2ccc(F)cc2o1         CCc1[c]c2ccc(F)cc2o1 + [H]         120.2
phenyl       Fc1ccc2cc(-c3ccccc3)oc2c1  Fc1ccc2[c]c(-c3ccccc3)oc2c1 + [H]  119.9
methylthio   CSc1cc2ccc(F)cc2o1         CSc1[c]c2ccc(F)cc2o1 + [H]         120.6
acetamido    CC(=O)Nc1cc2ccc(F)cc2o1    CC(=O)Nc1[c]c2ccc(F)cc2o1 + [H]    121.8